Tautomers, calculated (isolated molecules, 298.15 K, from a machine-learned potential, ±3 kJ/mol)

| tautomer A | tautomer B | ΔH (A to B) (kJ/mol) | ΔG (A to B) (kJ/mol) |
| --- | --- | --- | --- |
| C=CC(CC(=O)O)NC=Cc1ccc(F)cc1 | C=CC(C=C(O)O)N=CCc1ccc(F)cc1 | 82 | 81 |
| C=CC(CC(=O)O)NC=Cc1ccc(F)cc1 | C=CC(CC(=O)O)N=CCc1ccc(F)cc1 | -8 | -10 |
| C=CC(CC(=O)O)NC=Cc1ccc(F)cc1 | C=CC(C=C(O)O)NC=Cc1ccc(F)cc1 | 95 | 97 |